# Enthalpies of homolysis (calculated, isolated molecules, 298.15 K, machine-learned potential, ±2 kJ/mol)

## C=COC(N)C=COC(C)=O

{"bond": "C-O", "radicals_formed": "C=C[O] + CC(=O)OC=C[CH]N", "enthalpy_of_homolysis_kj_per_mol": 207}
{"bond": "C-N", "radicals_formed": "C=CO[CH]C=COC(C)=O + [NH2] (amino radical)", "enthalpy_of_homolysis_kj_per_mol": 314}
{"bond": "C-O", "radicals_formed": "C=COC(N)C=C[O] + C[C]=O (acetyl radical)", "enthalpy_of_homolysis_kj_per_mol": 315}
{"bond": "C-H", "radicals_formed": "C=CO[C](N)C=COC(C)=O + [H] (hydrogen atom)", "enthalpy_of_homolysis_kj_per_mol": 346}
{"bond": "C-C", "radicals_formed": "C=COC(N)C=CO[C]=O + [CH3] (methyl radical)", "enthalpy_of_homolysis_kj_per_mol": 400}
{"bond": "C-H", "radicals_formed": "[CH2]C(=O)OC=CC(N)OC=C + [H] (hydrogen atom)", "enthalpy_of_homolysis_kj_per_mol": 412}
{"bond": "C-O", "radicals_formed": "[CH]=CC(N)OC=C + CC([O])=O", "enthalpy_of_homolysis_kj_per_mol": 422}
{"bond": "C-C", "radicals_formed": "C=CO[CH]N + [CH]=COC(C)=O", "enthalpy_of_homolysis_kj_per_mol": 422}
{"bond": "C-O", "radicals_formed": "[CH]=C (vinyl radical) + CC(=O)OC=CC(N)[O]", "enthalpy_of_homolysis_kj_per_mol": 423}
{"bond": "N-H", "radicals_formed": "C=COC([NH])C=COC(C)=O + [H] (hydrogen atom)", "enthalpy_of_homolysis_kj_per_mol": 434}
{"bond": "C-H", "radicals_formed": "C=[C]OC(N)C=COC(C)=O + [H] (hydrogen atom)", "enthalpy_of_homolysis_kj_per_mol": 457}
{"bond": "C-H", "radicals_formed": "[CH]=COC(N)C=COC(C)=O + [H] (hydrogen atom)", "enthalpy_of_homolysis_kj_per_mol": 467}
{"bond": "C-H", "radicals_formed": "C=COC(N)C=[C]OC(C)=O + [H] (hydrogen atom)", "enthalpy_of_homolysis_kj_per_mol": 474}
{"bond": "C-H", "radicals_formed": "C=COC(N)[C]=COC(C)=O + [H] (hydrogen atom)", "enthalpy_of_homolysis_kj_per_mol": 476}

## C=COC(N)C=Cc1ccc(OC)cc1

{"bond": "C-O", "radicals_formed": "C=C[O] + COc1ccc(C=C[CH]N)cc1", "enthalpy_of_homolysis_kj_per_mol": 192}
{"bond": "C-O", "radicals_formed": "C=COC(N)C=Cc1ccc([O])cc1 + [CH3] (methyl radical)", "enthalpy_of_homolysis_kj_per_mol": 258}
{"bond": "C-N", "radicals_formed": "C=CO[CH]C=Cc1ccc(OC)cc1 + [NH2] (amino radical)", "enthalpy_of_homolysis_kj_per_mol": 298}
{"bond": "C-H", "radicals_formed": "C=CO[C](N)C=Cc1ccc(OC)cc1 + [H] (hydrogen atom)", "enthalpy_of_homolysis_kj_per_mol": 327}
{"bond": "C-H", "radicals_formed": "[CH2]Oc1ccc(C=CC(N)OC=C)cc1 + [H] (hydrogen atom)", "enthalpy_of_homolysis_kj_per_mol": 408}
{"bond": "C-C", "radicals_formed": "C=CO[CH]N + [CH]=Cc1ccc(OC)cc1", "enthalpy_of_homolysis_kj_per_mol": 414}
{"bond": "C-O", "radicals_formed": "[CH]=C (vinyl radical) + COc1ccc(C=CC(N)[O])cc1", "enthalpy_of_homolysis_kj_per_mol": 422}
{"bond": "C-O", "radicals_formed": "C=COC(N)C=Cc1cc[c]cc1 + C[O] (methoxy radical)", "enthalpy_of_homolysis_kj_per_mol": 427}
{"bond": "N-H", "radicals_formed": "C=COC([NH])C=Cc1ccc(OC)cc1 + [H] (hydrogen atom)", "enthalpy_of_homolysis_kj_per_mol": 432}
{"bond": "C-H", "radicals_formed": "C=COC(N)C=[C]c1ccc(OC)cc1 + [H] (hydrogen atom)", "enthalpy_of_homolysis_kj_per_mol": 439}
{"bond": "C-H", "radicals_formed": "C=[C]OC(N)C=Cc1ccc(OC)cc1 + [H] (hydrogen atom)", "enthalpy_of_homolysis_kj_per_mol": 451}
{"bond": "C-H", "radicals_formed": "C=COC(N)[C]=Cc1ccc(OC)cc1 + [H] (hydrogen atom)", "enthalpy_of_homolysis_kj_per_mol": 465}
{"bond": "C-H", "radicals_formed": "[CH]=COC(N)C=Cc1ccc(OC)cc1 + [H] (hydrogen atom)", "enthalpy_of_homolysis_kj_per_mol": 467}
{"bond": "C-H", "radicals_formed": "C=COC(N)C=Cc1[c]cc(OC)cc1 + [H] (hydrogen atom)", "enthalpy_of_homolysis_kj_per_mol": 469}
{"bond": "C-H", "radicals_formed": "C=COC(N)C=Cc1c[c]c(OC)cc1 + [H] (hydrogen atom)", "enthalpy_of_homolysis_kj_per_mol": 471}
{"bond": "C-C", "radicals_formed": "[CH]=CC(N)OC=C + COc1cc[c]cc1", "enthalpy_of_homolysis_kj_per_mol": 496}

## C=COC(O)C=CC(F)(F)F

{"bond": "C-O", "radicals_formed": "C=C[O] + O[CH]C=CC(F)(F)F", "enthalpy_of_homolysis_kj_per_mol": 217}
{"bond": "C-H", "radicals_formed": "C=CO[C](O)C=CC(F)(F)F + [H] (hydrogen atom)", "enthalpy_of_homolysis_kj_per_mol": 347}
{"bond": "C-O", "radicals_formed": "C=CO[CH]C=CC(F)(F)F + [OH] (hydroxyl radical)", "enthalpy_of_homolysis_kj_per_mol": 347}
{"bond": "C-O", "radicals_formed": "[CH]=C (vinyl radical) + [O]C(O)C=CC(F)(F)F", "enthalpy_of_homolysis_kj_per_mol": 419}
{"bond": "C-C", "radicals_formed": "C=CO[CH]O + [CH]=CC(F)(F)F", "enthalpy_of_homolysis_kj_per_mol": 421}
{"bond": "O-H", "radicals_formed": "C=COC([O])C=CC(F)(F)F + [H] (hydrogen atom)", "enthalpy_of_homolysis_kj_per_mol": 451}
{"bond": "C-H", "radicals_formed": "C=[C]OC(O)C=CC(F)(F)F + [H] (hydrogen atom)", "enthalpy_of_homolysis_kj_per_mol": 459}
{"bond": "C-C", "radicals_formed": "[CH]=CC(O)OC=C + F[C](F)F", "enthalpy_of_homolysis_kj_per_mol": 459}
{"bond": "C-H", "radicals_formed": "[CH]=COC(O)C=CC(F)(F)F + [H] (hydrogen atom)", "enthalpy_of_homolysis_kj_per_mol": 470}
{"bond": "C-H", "radicals_formed": "C=COC(O)[C]=CC(F)(F)F + [H] (hydrogen atom)", "enthalpy_of_homolysis_kj_per_mol": 474}
{"bond": "C-H", "radicals_formed": "C=COC(O)C=[C]C(F)(F)F + [H] (hydrogen atom)", "enthalpy_of_homolysis_kj_per_mol": 482}
{"bond": "C-F", "radicals_formed": "C=COC(O)C=C[C](F)F + [F] (fluorine atom)", "enthalpy_of_homolysis_kj_per_mol": 485}

## C=COC(O)C=CCF

{"bond": "C-O", "radicals_formed": "C=C[O] + O[CH]C=CCF", "enthalpy_of_homolysis_kj_per_mol": 222}
{"bond": "C-H", "radicals_formed": "C=CO[C](O)C=CCF + [H] (hydrogen atom)", "enthalpy_of_homolysis_kj_per_mol": 352}
{"bond": "C-H", "radicals_formed": "C=COC(O)C=C[CH]F + [H] (hydrogen atom)", "enthalpy_of_homolysis_kj_per_mol": 353}
{"bond": "C-O", "radicals_formed": "C=CO[CH]C=CCF + [OH] (hydroxyl radical)", "enthalpy_of_homolysis_kj_per_mol": 353}
{"bond": "C-F", "radicals_formed": "[CH2]C=CC(O)OC=C + [F] (fluorine atom)", "enthalpy_of_homolysis_kj_per_mol": 408}
{"bond": "C-O", "radicals_formed": "[CH]=C (vinyl radical) + [O]C(O)C=CCF", "enthalpy_of_homolysis_kj_per_mol": 416}
{"bond": "C-C", "radicals_formed": "C=CO[CH]O + [CH]=CCF", "enthalpy_of_homolysis_kj_per_mol": 417}
{"bond": "C-C", "radicals_formed": "[CH]=CC(O)OC=C + [CH2]F", "enthalpy_of_homolysis_kj_per_mol": 431}
{"bond": "O-H", "radicals_formed": "C=COC([O])C=CCF + [H] (hydrogen atom)", "enthalpy_of_homolysis_kj_per_mol": 449}
{"bond": "C-H", "radicals_formed": "C=[C]OC(O)C=CCF + [H] (hydrogen atom)", "enthalpy_of_homolysis_kj_per_mol": 460}
{"bond": "C-H", "radicals_formed": "C=COC(O)C=[C]CF + [H] (hydrogen atom)", "enthalpy_of_homolysis_kj_per_mol": 464}
{"bond": "C-H", "radicals_formed": "C=COC(O)[C]=CCF + [H] (hydrogen atom)", "enthalpy_of_homolysis_kj_per_mol": 468}
{"bond": "C-H", "radicals_formed": "[CH]=COC(O)C=CCF + [H] (hydrogen atom)", "enthalpy_of_homolysis_kj_per_mol": 472}

## C=COC(O)C=C[SiH3]

{"bond": "C-O", "radicals_formed": "C=C[O] + O[CH]C=C[SiH3]", "enthalpy_of_homolysis_kj_per_mol": 218}
{"bond": "C-H", "radicals_formed": "C=CO[C](O)C=C[SiH3] + [H] (hydrogen atom)", "enthalpy_of_homolysis_kj_per_mol": 343}
{"bond": "C-O", "radicals_formed": "C=CO[CH]C=C[SiH3] + [OH] (hydroxyl radical)", "enthalpy_of_homolysis_kj_per_mol": 348}
{"bond": "Si-H", "radicals_formed": "C=COC(O)C=C[SiH2] + [H] (hydrogen atom)", "enthalpy_of_homolysis_kj_per_mol": 379}
{"bond": "C-C", "radicals_formed": "C=CO[CH]O + [CH]=C[SiH3]", "enthalpy_of_homolysis_kj_per_mol": 404}
{"bond": "C-Si", "radicals_formed": "[CH]=CC(O)OC=C + [SiH3]", "enthalpy_of_homolysis_kj_per_mol": 410}
{"bond": "C-O", "radicals_formed": "[CH]=C (vinyl radical) + [O]C(O)C=C[SiH3]", "enthalpy_of_homolysis_kj_per_mol": 417}
{"bond": "C-H", "radicals_formed": "C=COC(O)C=[C][SiH3] + [H] (hydrogen atom)", "enthalpy_of_homolysis_kj_per_mol": 435}
{"bond": "O-H", "radicals_formed": "C=COC([O])C=C[SiH3] + [H] (hydrogen atom)", "enthalpy_of_homolysis_kj_per_mol": 450}
{"bond": "C-H", "radicals_formed": "C=COC(O)[C]=C[SiH3] + [H] (hydrogen atom)", "enthalpy_of_homolysis_kj_per_mol": 454}
{"bond": "C-H", "radicals_formed": "C=[C]OC(O)C=C[SiH3] + [H] (hydrogen atom)", "enthalpy_of_homolysis_kj_per_mol": 460}
{"bond": "C-H", "radicals_formed": "[CH]=COC(O)C=C[SiH3] + [H] (hydrogen atom)", "enthalpy_of_homolysis_kj_per_mol": 473}

## C=COC(S)C=C[SiH3]

{"bond": "C-O", "radicals_formed": "C=C[O] + [SiH3]C=C[CH]S", "enthalpy_of_homolysis_kj_per_mol": 196}
{"bond": "C-S", "radicals_formed": "C=CO[CH]C=C[SiH3] + [SH] (sulfanyl radical)", "enthalpy_of_homolysis_kj_per_mol": 239}
{"bond": "C-H", "radicals_formed": "C=CO[C](S)C=C[SiH3] + [H] (hydrogen atom)", "enthalpy_of_homolysis_kj_per_mol": 342}
{"bond": "S-H", "radicals_formed": "C=COC([S])C=C[SiH3] + [H] (hydrogen atom)", "enthalpy_of_homolysis_kj_per_mol": 364}
{"bond": "Si-H", "radicals_formed": "C=COC(S)C=C[SiH2] + [H] (hydrogen atom)", "enthalpy_of_homolysis_kj_per_mol": 378}
{"bond": "C-C", "radicals_formed": "C=CO[CH]S + [CH]=C[SiH3]", "enthalpy_of_homolysis_kj_per_mol": 392}
{"bond": "C-O", "radicals_formed": "[CH]=C (vinyl radical) + [O]C(S)C=C[SiH3]", "enthalpy_of_homolysis_kj_per_mol": 407}
{"bond": "C-Si", "radicals_formed": "[CH]=CC(S)OC=C + [SiH3]", "enthalpy_of_homolysis_kj_per_mol": 414}
{"bond": "C-H", "radicals_formed": "C=COC(S)C=[C][SiH3] + [H] (hydrogen atom)", "enthalpy_of_homolysis_kj_per_mol": 438}
{"bond": "C-H", "radicals_formed": "C=COC(S)[C]=C[SiH3] + [H] (hydrogen atom)", "enthalpy_of_homolysis_kj_per_mol": 456}
{"bond": "C-H", "radicals_formed": "C=[C]OC(S)C=C[SiH3] + [H] (hydrogen atom)", "enthalpy_of_homolysis_kj_per_mol": 457}
{"bond": "C-H", "radicals_formed": "[CH]=COC(S)C=C[SiH3] + [H] (hydrogen atom)", "enthalpy_of_homolysis_kj_per_mol": 474}

## C=COC([SiH3])C=CCC(C)=O

{"bond": "C-O", "radicals_formed": "C=C[O] + CC(=O)CC=C[CH][SiH3]", "enthalpy_of_homolysis_kj_per_mol": 197}
{"bond": "C-Si", "radicals_formed": "C=CO[CH]C=CCC(C)=O + [SiH3]", "enthalpy_of_homolysis_kj_per_mol": 277}
{"bond": "C-C", "radicals_formed": "[CH2]C=CC([SiH3])OC=C + C[C]=O (acetyl radical)", "enthalpy_of_homolysis_kj_per_mol": 284}
{"bond": "C-H", "radicals_formed": "C=COC([SiH3])C=C[CH]C(C)=O + [H] (hydrogen atom)", "enthalpy_of_homolysis_kj_per_mol": 338}
{"bond": "C-H", "radicals_formed": "C=CO[C]([SiH3])C=CCC(C)=O + [H] (hydrogen atom)", "enthalpy_of_homolysis_kj_per_mol": 340}
{"bond": "C-C", "radicals_formed": "C=COC([SiH3])C=CC[C]=O + [CH3] (methyl radical)", "enthalpy_of_homolysis_kj_per_mol": 354}
{"bond": "C-O", "radicals_formed": "[CH]=C (vinyl radical) + CC(=O)CC=CC([O])[SiH3]", "enthalpy_of_homolysis_kj_per_mol": 381}
{"bond": "Si-H", "radicals_formed": "C=COC([SiH2])C=CCC(C)=O + [H] (hydrogen atom)", "enthalpy_of_homolysis_kj_per_mol": 386}
{"bond": "C-C", "radicals_formed": "C=CO[CH][SiH3] + [CH]=CCC(C)=O", "enthalpy_of_homolysis_kj_per_mol": 392}
{"bond": "C-C", "radicals_formed": "[CH]=CC([SiH3])OC=C + [CH2]C(C)=O", "enthalpy_of_homolysis_kj_per_mol": 400}
{"bond": "C-H", "radicals_formed": "[CH2]C(=O)CC=CC([SiH3])OC=C + [H] (hydrogen atom)", "enthalpy_of_homolysis_kj_per_mol": 404}
{"bond": "C-H", "radicals_formed": "C=COC([SiH3])[C]=CCC(C)=O + [H] (hydrogen atom)", "enthalpy_of_homolysis_kj_per_mol": 455}
{"bond": "C-H", "radicals_formed": "C=COC([SiH3])C=[C]CC(C)=O + [H] (hydrogen atom)", "enthalpy_of_homolysis_kj_per_mol": 456}
{"bond": "C-H", "radicals_formed": "C=[C]OC([SiH3])C=CCC(C)=O + [H] (hydrogen atom)", "enthalpy_of_homolysis_kj_per_mol": 461}
{"bond": "C-H", "radicals_formed": "[CH]=COC([SiH3])C=CCC(C)=O + [H] (hydrogen atom)", "enthalpy_of_homolysis_kj_per_mol": 473}

## C=COC([SiH3])C=COC(F)(F)F

{"bond": "C-O", "radicals_formed": "C=C[O] + FC(F)(F)OC=C[CH][SiH3]", "enthalpy_of_homolysis_kj_per_mol": 198}
{"bond": "C-Si", "radicals_formed": "C=CO[CH]C=COC(F)(F)F + [SiH3]", "enthalpy_of_homolysis_kj_per_mol": 277}
{"bond": "C-O", "radicals_formed": "C=COC([SiH3])C=C[O] + F[C](F)F", "enthalpy_of_homolysis_kj_per_mol": 321}
{"bond": "C-H", "radicals_formed": "C=CO[C]([SiH3])C=COC(F)(F)F + [H] (hydrogen atom)", "enthalpy_of_homolysis_kj_per_mol": 338}
{"bond": "C-O", "radicals_formed": "[CH]=C (vinyl radical) + [O]C([SiH3])C=COC(F)(F)F", "enthalpy_of_homolysis_kj_per_mol": 383}
{"bond": "Si-H", "radicals_formed": "C=COC([SiH2])C=COC(F)(F)F + [H] (hydrogen atom)", "enthalpy_of_homolysis_kj_per_mol": 386}
{"bond": "C-C", "radicals_formed": "C=CO[CH][SiH3] + [CH]=COC(F)(F)F", "enthalpy_of_homolysis_kj_per_mol": 406}
{"bond": "C-O", "radicals_formed": "[CH]=CC([SiH3])OC=C + [O]C(F)(F)F", "enthalpy_of_homolysis_kj_per_mol": 461}
{"bond": "C-H", "radicals_formed": "C=[C]OC([SiH3])C=COC(F)(F)F + [H] (hydrogen atom)", "enthalpy_of_homolysis_kj_per_mol": 463}
{"bond": "C-H", "radicals_formed": "C=COC([SiH3])[C]=COC(F)(F)F + [H] (hydrogen atom)", "enthalpy_of_homolysis_kj_per_mol": 469}
{"bond": "C-H", "radicals_formed": "C=COC([SiH3])C=[C]OC(F)(F)F + [H] (hydrogen atom)", "enthalpy_of_homolysis_kj_per_mol": 472}
{"bond": "C-H", "radicals_formed": "[CH]=COC([SiH3])C=COC(F)(F)F + [H] (hydrogen atom)", "enthalpy_of_homolysis_kj_per_mol": 473}
{"bond": "C-F", "radicals_formed": "C=COC([SiH3])C=CO[C](F)F + [F] (fluorine atom)", "enthalpy_of_homolysis_kj_per_mol": 540}